**Computed geometry (isolated molecules, Å, at the energy minimum)**

CC(=O)CCC(=O)/C=C(/O)Cl, C7H9ClO3:

Rotational constants (GHz): 2.038, 0.438, 0.398

20
CC(=O)CCC(=O)/C=C(/O)Cl C7H9ClO3
H -0.124 -0.307 2.858
H 0.443 -1.499 -1.520
H 1.865 2.051 4.366
C -1.140 -0.089 -1.834
H -0.601 -0.682 -3.821
H -1.184 -2.155 -1.393
O 1.094 0.580 -0.086
O -2.002 0.580 -1.307
C -0.608 0.217 -3.204
H -1.202 0.994 -3.676
H -0.231 -2.024 0.886
C 0.440 -0.007 0.757
Cl 2.371 2.232 1.982
H 0.425 0.551 -3.099
C 1.284 1.186 2.792
C 0.509 0.269 2.198
O 1.256 1.348 4.125
C -0.555 -1.301 -1.132
H -1.515 -0.836 0.738
C -0.525 -1.108 0.369

CC(=O)CCC(=O)/C=C(/O)P(C)C, C9H15O3P:

Rotational constants (GHz): 1.337, 0.343, 0.313

28
CC(=O)CCC(=O)/C=C(/O)P(C)C C9H15O3P
H -1.261 -1.642 -2.340
O 0.059 1.118 -3.344
C 1.473 0.252 1.565
H -2.680 -0.214 -4.084
H 1.003 0.817 4.414
H -2.391 1.531 -3.830
H 1.617 -0.602 -2.338
C -0.409 -1.152 -2.809
H 2.519 -0.854 0.110
H 3.328 0.031 1.917
C 0.597 1.640 3.829
C -2.249 0.536 -3.420
C -0.788 0.264 -3.202
C 1.564 -0.425 0.398
H 1.360 2.407 3.719
H -0.247 2.077 4.363
C 0.465 -0.536 -0.551
C -1.044 -0.313 2.711
H -1.437 -0.824 1.837
H 1.156 -2.179 -1.715
H -0.186 -1.691 -3.733
C 0.795 -1.163 -1.891
P -0.028 1.124 2.179
H -0.474 -1.005 3.330
H -2.757 0.453 -2.458
O 2.562 0.417 2.357
H -1.879 0.076 3.293
O -0.668 -0.141 -0.307

CC(=O)CCC(=O)/C=C(\O)P(C)C, C9H15O3P:

Rotational constants (GHz): 1.789, 0.268, 0.265

28
CC(=O)CCC(=O)/C=C(\O)P(C)C C9H15O3P
C 0.394 1.320 1.033
H -1.294 -1.927 -3.747
H 0.655 -3.935 -1.582
H 1.679 4.378 2.776
H 0.892 -2.401 -2.403
H -1.021 -3.662 -3.820
O 0.115 -0.191 -1.315
C -1.050 3.086 2.610
C -1.557 -2.879 -3.283
H -1.053 3.827 3.408
C 0.364 -2.881 -1.580
H -1.241 3.577 1.657
H -2.629 -3.036 -3.352
H 0.141 -2.682 0.555
O -1.924 -2.767 -0.933
P 0.580 2.236 2.618
C 0.719 -2.239 -0.256
H 1.212 4.054 1.091
C 1.623 3.616 1.999
H 0.895 -0.546 1.873
C 0.611 -0.022 0.974
H 2.632 3.256 1.804
C 0.451 -0.754 -0.266
H -1.840 2.366 2.812
H -0.033 1.390 -0.783
O 0.035 2.033 -0.034
H 1.774 -2.387 -0.014
C -1.129 -2.832 -1.844

CC(=O)CCC(=O)/C=C(/O)S(C)(=O)=O, C8H12O5S:

Rotational constants (GHz): 1.331, 0.304, 0.281

26
CC(=O)CCC(=O)/C=C(/O)S(C)(=O)=O C8H12O5S
C -1.045 -0.561 1.462
H 2.635 3.535 -1.617
C 2.807 2.489 -1.367
C -0.372 0.316 0.490
O -2.236 -2.448 2.155
H -1.089 -0.225 2.490
C -0.213 1.755 0.924
H 3.867 2.303 -1.221
H 2.443 1.890 -2.203
S -1.902 -2.482 -0.437
H 0.304 -2.190 -1.150
C -0.326 -3.052 -0.963
O 0.034 -0.068 -0.591
H -2.678 -3.199 1.717
H -1.211 2.177 1.061
H 0.595 3.612 0.190
H 0.076 -3.703 -0.192
H 0.273 1.762 1.901
C 2.036 2.100 -0.136
O -2.420 -1.521 -1.353
C -1.652 -1.727 1.193
O 2.537 1.469 0.769
O -2.688 -3.647 -0.096
C 0.591 2.552 -0.079
H -0.521 -3.616 -1.874
H 0.156 2.479 -1.076

CC(=O)CCC(=O)/C=C(\O)c1ccc(C#N)cc1, C14H13NO3:

Rotational constants (GHz): 1.503, 0.139, 0.134

31
CC(=O)CCC(=O)/C=C(\O)c1ccc(C#N)cc1 C14H13NO3
H -4.317 1.574 2.087
C 2.126 -0.557 -3.585
C 2.690 0.628 -2.827
H -0.440 1.392 -0.191
C -1.356 -0.084 1.942
C -3.500 0.936 2.388
H 3.722 -1.954 -3.579
C 1.334 0.256 -0.755
H -0.611 -1.394 3.463
H 3.796 -0.808 -4.909
C 3.119 -1.420 -4.314
C -2.507 -0.557 4.013
H 2.600 -2.133 -4.947
N -5.585 0.641 5.186
H -2.392 1.238 0.593
O 2.071 -0.713 -0.526
C 1.674 1.215 -1.871
O 0.937 -0.788 -3.597
C -1.420 -0.742 3.172
C -0.179 -0.289 1.078
C -2.410 0.749 1.555
C 0.160 0.528 0.040
H 3.002 1.372 -3.564
H 3.588 0.310 -2.298
C -3.548 0.285 3.623
H 0.755 1.478 -2.393
H 2.057 2.129 -1.411
H 1.307 -1.364 0.760
C -4.675 0.479 4.488
O 0.554 -1.344 1.409
H -2.554 -1.060 4.967

CC(=O)CCC(=O)/C=C\O, C7H10O3:

Rotational constants (GHz): 2.763, 0.708, 0.653

20
CC(=O)CCC(=O)/C=C\O C7H10O3
H -3.346 1.281 1.174
H -2.501 1.031 2.729
H 1.155 -2.599 0.165
H -2.674 -0.296 1.557
C 0.247 0.871 -0.995
C -1.211 1.137 1.028
H 2.810 -0.001 -1.348
O 0.073 -1.311 -0.049
H 0.910 1.642 -0.601
H 0.288 0.939 -2.085
C 0.803 -0.474 -0.595
H -1.576 2.009 -0.861
O 2.074 -2.935 0.032
H -1.823 0.271 -0.830
C 2.193 -0.752 -0.881
C -1.165 1.069 -0.486
C -2.519 0.777 1.674
H 3.771 -2.184 -0.748
O -0.241 1.475 1.671
C 2.734 -1.949 -0.551